# Tautomeric equilibria, computed (gas phase, 298.15 K, from a machine-learned potential, ±1.5 kJ/mol)

tautomer A	tautomer B	ΔH (A to B) (kJ/mol)	ΔG (A to B) (kJ/mol)	B at equilibrium (%)
C=CC(C=O)N=C=O	C=CC(=CO)N=C=O	-9	-7	95